Electron affinities of radicals (computed, isolated molecules, 298.15 K, ±0.5 kcal/mol)

| radical | anion | electron affinity (kcal/mol) |
| --- | --- | --- |
| [CH2]C(=O)C=CC=N | [CH2-]C(=O)C=CC=N | 55.4 |
| [CH2]C(=O)C=CC=NC#N | [CH2-]C(=O)C=CC=NC#N | 68.1 |
| [CH2]C(=O)CC=CC=N | [CH2-]C(=O)CC=CC=N | 51.2 |
| CC(=O)[CH]C=CC=N | CC(=O)[CH-]C=CC=N | 53.2 |
| [CH2]C(=O)OC=CC=N | [CH2-]C(=O)OC=CC=N | 59.7 |
| [CH2]C(=O)OC=CC=NF | [CH2-]C(=O)OC=CC=NF | 64.3 |